Computed reaction thermochemistry (isolated molecules, 298.15 K, ±4 kJ/mol)

reaction                                                                                                        type                                                heat of reaction (kJ/mol)
ON=Cc1cc(B(O)O)nnn1 + nitric acid, O[N+](=O)[O-] -> O=[N+]([O-])c1c(C=NO)nnnc1B(O)O + water, O                  nitration of the aromatic ring with nitric acid     -88
ON=Cc1cc(B(O)O)nnn1 + hydrogen, [H][H] -> ONCc1cc(B(O)O)nnn1                                                    hydrogenation of the C=N bond                       -70
ON=Cc1cc(B(O)O)nnn1 + methane, C -> C=NO + Cc1cc(B(O)O)nnn1                                                     exchange of groups with methane                     13
ON=Cc1cc(B(O)O)nnn1 + chlorine, ClCl -> ON=Cc1nnnc(B(O)O)c1Cl + hydrogen chloride, Cl                           chlorination of the aromatic ring                   -103
COC(=O)c1ncncc1N=Cc1ncncn1 + chlorine, ClCl -> COC(=O)c1ncncc1N=Cc1ncnc(Cl)n1 + hydrogen chloride, Cl           chlorination of the aromatic ring                   -125
COC(=O)c1ncncc1N=Cc1ncncn1 + hydrogen, [H][H] -> COC(=O)c1ncncc1NCc1ncncn1                                      hydrogenation of the C=N bond                       -135
COC(=O)c1ncncc1N=Cc1ncncn1 + chlorine, ClCl -> O=C(OCCl)c1ncncc1N=Cc1ncncn1 + hydrogen chloride, Cl             chlorination of a saturated carbon                  -115
COC(=O)c1ncncc1N=Cc1ncncn1 + nitric acid, O[N+](=O)[O-] -> COC(=O)c1ncnc([N+](=O)[O-])c1N=Cc1ncncn1 + water, O  nitration of the aromatic ring with nitric acid     -97
COC(=O)c1ncncc1N=Cc1ncncn1 + water, O -> methanol, CO + O=C(O)c1ncncc1N=Cc1ncncn1                               hydrolysis of the C(=O)-O bond                      12
COC(=O)c1ncncc1N=Cc1ncncn1 + chlorine, ClCl -> COC(=O)c1nc(Cl)ncc1N=Cc1ncncn1 + hydrogen chloride, Cl           chlorination of the aromatic ring                   -122
COC(=O)c1ncncc1N=Cc1ncncn1 + nitric acid, O[N+](=O)[O-] -> COC(=O)c1nc([N+](=O)[O-])ncc1N=Cc1ncncn1 + water, O  nitration of the aromatic ring with nitric acid     -99
COC(=O)c1ncncc1N=Cc1ncncn1 + methane, C -> C=Nc1cncnc1C(=O)OC + Cc1ncncn1                                       exchange of groups with methane                     16
NCC=CC(=O)CCc1ccccc1 + water, O -> NCCC(O)C(=O)CCc1ccccc1                                                       addition of water to the C=C bond                   -43
NCC=CC(=O)CCc1ccccc1 + hydrogen, [H][H] -> NCC=CC(O)CCc1ccccc1                                                  hydrogenation of the C=O bond                       -47
NCC=CC(=O)CCc1ccccc1 + hydrogen cyanide, C#N -> N#CC(O)(C=CCN)CCc1ccccc1                                        addition of hydrogen cyanide to the carbonyl group  -39
NCC=CC(=O)CCc1ccccc1 + nitric acid, O[N+](=O)[O-] -> NCC=CC(=O)CCc1ccccc1[N+](=O)[O-] + water, O                nitration of the aromatic ring with nitric acid     -117
NCC=CC(=O)CCc1ccccc1 + water, O -> NCC=CC(O)(O)CCc1ccccc1                                                       hydration of the carbonyl group                     -13
NCC=CC(=O)CCc1ccccc1 + hydrogen bromide, Br -> NCC(Br)CC(=O)CCc1ccccc1                                          addition of hydrogen bromide to the C=C bond        -71
NCC=CC(=O)CCc1ccccc1 + chlorine, ClCl -> NCC=CC(=O)CCc1ccccc1Cl + hydrogen chloride, Cl                         chlorination of the aromatic ring                   -124
NCC=CC(=O)CCc1ccccc1 + chlorine, ClCl -> NC(Cl)C=CC(=O)CCc1ccccc1 + hydrogen chloride, Cl                       chlorination of a saturated carbon                  -136
CC(=O)OC(=O)COc1ccccc1 + methane, C -> CC(=O)OC=O + CCOc1ccccc1                                                 exchange of groups with methane                     18
CC(=O)OC(=O)COc1ccccc1 + water, O -> acetic acid, CC(=O)O + O=C(O)COc1ccccc1                                    hydrolysis of the C(=O)-O bond                      -35
CC(=O)OC(=O)COc1ccccc1 + nitric acid, O[N+](=O)[O-] -> CC(=O)OC(=O)COc1cccc([N+](=O)[O-])c1 + water, O          nitration of the aromatic ring with nitric acid     -123
CC(=O)OC(=O)COc1ccccc1 + chlorine, ClCl -> CC(=O)OC(=O)C(Cl)Oc1ccccc1 + hydrogen chloride, Cl                   chlorination of a saturated carbon                  -106
CC(=O)OC(=O)COc1ccccc1 + chlorine, ClCl -> O=C(CCl)OC(=O)COc1ccccc1 + hydrogen chloride, Cl                     chlorination of a saturated carbon                  -95
CC(=O)OC(=O)COc1ccccc1 + nitric acid, O[N+](=O)[O-] -> CC(=O)OC(=O)COc1ccccc1[N+](=O)[O-] + water, O            nitration of the aromatic ring with nitric acid     -106
CC(=O)OC(=O)COc1ccccc1 + chlorine, ClCl -> CC(=O)OC(=O)COc1ccccc1Cl + hydrogen chloride, Cl                     chlorination of the aromatic ring                   -115
CC(=O)OC(=O)COc1ccccc1 + chlorine, ClCl -> CC(=O)OC(=O)COc1ccc(Cl)cc1 + hydrogen chloride, Cl                   chlorination of the aromatic ring                   -120
N#CCNC(=S)NCl + methane, C -> hydrogen cyanide, C#N + CCNC(=S)NCl                                               exchange of groups with methane                     13
N#CCNC(=S)NCl + methane, C -> acetonitrile, CC#N + CNC(=S)NCl                                                   exchange of groups with methane                     -12
N#CCNC(=S)NCl + chlorine, ClCl -> N#CC(Cl)NC(=S)NCl + hydrogen chloride, Cl                                     chlorination of a saturated carbon                  -102
N#CCNC(=S)NCl + water, O -> NC(=O)CNC(=S)NCl                                                                    addition of water to the C≡N bond                   -101